**Proton affinities (calculated, isolated molecules, 298.15 K, from a machine-learned potential, ±2 kJ/mol)**

C=Cc1ccccc1CO

ion formed: atom; proton affinity (kJ/mol)
C=Cc1ccccc1C[OH2+]: O; 818.3

C=Cc1ccccc1N

C=Cc1ccccc1[NH3+]: N; 891.5